**Interaction energies (computed, isolated molecules, molecules kept rigid in the shapes that they have in contact, zero with the same shapes far apart, ±0.4 kJ/mol)**

**NC(N)=[NH2+] and CSC, H···S**

| distance (Å) | interaction energy (kJ/mol) |
| --- | --- |
| 1.98 | -51.6 |
| 2.18 | -65.9 |
| 2.38 | -69.3 |
| 2.58 | -67.1 |
| 2.78 | -62.3 |
| 3.08 | -53.4 |
| 3.38 | -44.8 |
| 3.88 | -33.1 |
| 4.38 | -25.0 |
| 5.38 | -15.4 |
| 6.38 | -10.1 |
| 8.38 | -5.7 |

**Br and CP, Br···P**

| distance (Å) | interaction energy (kJ/mol) |
| --- | --- |
| 3.51 | -8.9 |
| 3.71 | -15.3 |
| 3.91 | -16.8 |
| 4.11 | -16.0 |
| 4.31 | -14.2 |
| 4.61 | -11.1 |
| 4.91 | -8.4 |
| 5.41 | -5.2 |
| 5.91 | -3.3 |
| 6.91 | -1.4 |
| 7.91 | -0.6 |
| 9.91 | -0.2 |

**CC[C@@H](Cl)C#N and O, C···O**

| distance (Å) | interaction energy (kJ/mol) |
| --- | --- |
| 2.52 | -11.9 |
| 2.72 | -21.6 |
| 2.92 | -23.8 |
| 3.12 | -22.6 |
| 3.32 | -20.1 |
| 3.62 | -16.0 |
| 3.92 | -12.5 |
| 4.42 | -8.3 |
| 4.92 | -5.7 |
| 5.92 | -3.0 |
| 6.92 | -1.8 |
| 8.92 | -0.8 |

**ClC(Cl)Cl and S=C=S, Cl···S**

| distance (Å) | interaction energy (kJ/mol) |
| --- | --- |
| 3.54 | -6.7 |
| 3.74 | -10.8 |
| 3.94 | -11.8 |
| 4.14 | -11.2 |
| 4.34 | -10.0 |
| 4.64 | -7.8 |
| 4.94 | -5.9 |
| 5.44 | -3.5 |
| 5.94 | -2.0 |
| 6.94 | -0.7 |
| 7.94 | -0.3 |
| 9.94 | -0.1 |

**CC#CC and CBr, H···Br**

| distance (Å) | interaction energy (kJ/mol) |
| --- | --- |
| 2.67 | -5.9 |
| 2.87 | -10.2 |
| 3.07 | -11.2 |
| 3.27 | -10.5 |
| 3.47 | -9.3 |
| 3.77 | -7.1 |
| 4.07 | -5.3 |
| 4.57 | -3.1 |
| 5.07 | -1.9 |
| 6.07 | -0.7 |
| 7.07 | -0.3 |
| 9.07 | -0.1 |

**C=NCCCO and CN(C)C, C···C**

| distance (Å) | interaction energy (kJ/mol) |
| --- | --- |
| 3.21 | -9.1 |
| 3.41 | -15.2 |
| 3.61 | -16.5 |
| 3.81 | -15.7 |
| 4.01 | -14.0 |
| 4.31 | -11.1 |
| 4.61 | -8.6 |
| 5.11 | -5.5 |
| 5.61 | -3.6 |
| 6.61 | -1.7 |
| 7.61 | -1.0 |
| 9.61 | -0.4 |